Computed tautomeric equilibria (gas phase, 298.15 K, ±0.03 eV)

| tautomer A | tautomer B | ΔH (A to B) (eV) | ΔG (A to B) (eV) |
| --- | --- | --- | --- |
| O=C(NC[N+](=O)[O-])c1cccc(CO)c1 | [O-][N+](O)=CN=C(O)c1cccc(CO)c1 | 0.698 | 0.724 |
| O=C(NC[N+](=O)[O-])c1cccc(CO)c1 | O=[N+]([O-])CN=C(O)c1cccc(CO)c1 | 0.552 | 0.579 |
| O=C(NC[N+](=O)[O-])c1cccc(CO)c1 | O=C(NC=[N+]([O-])O)c1cccc(CO)c1 | 0.565 | 0.551 |
| O=C(NC[N+](=O)[O-])c1cccc(F)c1 | [O-][N+](O)=CN=C(O)c1cccc(F)c1 | 0.675 | 0.702 |
| O=C(NC[N+](=O)[O-])c1cccc(F)c1 | O=C(NC=[N+]([O-])O)c1cccc(F)c1 | 0.426 | 0.409 |
| O=C(NC[N+](=O)[O-])c1cccc(F)c1 | O=[N+]([O-])CN=C(O)c1cccc(F)c1 | 0.539 | 0.566 |
| O=C(NC[N+](=O)[O-])c1cccc(S)c1 | O=C(NC=[N+]([O-])O)C1=CC=CC(=S)C1 | 1.498 | 1.478 |
| O=C(NC[N+](=O)[O-])c1cccc(S)c1 | [O-][N+](O)=CN=C(O)C1=CC=CC(=S)C1 | 1.707 | 1.732 |
| O=C(NC[N+](=O)[O-])c1cccc(S)c1 | [O-][N+](O)=CN=C(O)c1cccc(S)c1 | 0.692 | 0.713 |
| O=C(NC[N+](=O)[O-])c1cccc(S)c1 | O=[N+]([O-])CN=C(O)c1cccc(S)c1 | 0.549 | 0.571 |
| O=C(NC[N+](=O)[O-])c1cccc([N+](=O)[O-])c1 | O=[N+]([O-])c1cccc(C(O)=NC=[N+]([O-])O)c1 | 0.666 | 0.692 |
| O=C(NC[N+](=O)[O-])c1cccc([N+](=O)[O-])c1 | O=[N+]([O-])CN=C(O)c1cccc([N+](=O)[O-])c1 | 0.536 | 0.564 |
| O=C(NC[N+](=O)[O-])c1cccc([N+](=O)[O-])c1 | O=C(NC=[N+]([O-])O)c1cccc([N+](=O)[O-])c1 | 0.435 | 0.420 |
| O=C(NCc1ccccc1)c1cccc(Br)c1 | OC(=NCc1ccccc1)c1cccc(Br)c1 | 0.573 | 0.579 |
| O=C(NCc1ccccc1)c1cccc(F)c1 | OC(=NCc1ccccc1)c1cccc(F)c1 | 0.577 | 0.584 |
| O=C(NCc1ccccc1)c1cccc(O)c1 | OC(=NCc1ccccc1)c1cccc(O)c1 | 0.597 | 0.602 |
| O=C(NCc1ccccc1)c1cccc(O)c1 | O=C1C=CC=C(C(O)=NCc2ccccc2)C1 | 1.316 | 1.287 |
| O=C(NCc1ccccc1)c1cccc(O)c1 | O=C1C=CC=C(C(=O)NCc2ccccc2)C1 | 0.784 | 0.753 |
| O=C(O)CNC(=O)c1cccc(Br)c1 | O=C(O)CN=C(O)c1cccc(Br)c1 | 0.554 | 0.596 |
| O=C(O)CNC(=O)c1cccc(Br)c1 | OC(O)=CN=C(O)c1cccc(Br)c1 | 1.328 | 1.336 |
| O=C(O)CNC(=O)c1cccc(Br)c1 | O=C(NC=C(O)O)c1cccc(Br)c1 | 0.865 | 0.908 |